Calculated positions (Å) and forces (eV/Å, ±0.009), a distorted molecule. Atoms in the order of the SMILES, hydrogens last

CC(=O)C/C(O)=C\c1ccco1

Energy above the relaxed shape: 4.04 eV

Positions:
C1 0.68 2.37 1.69
C2 -0.05 2.39 0.52
O3 -0.13 3.41 -0.14
C4 -0.89 1.31 0.14
C5 -0.60 0.84 -1.28
O6 -0.67 1.77 -2.26
C7 -0.15 -0.54 -1.70
C8 0.09 -1.58 -0.81
C9 0.23 -2.96 -1.00
C10 0.34 -3.57 0.04
C11 0.15 -2.73 1.13
O12 -0.03 -1.39 0.53
H13 0.14 2.28 2.69
H14 1.28 1.42 1.71
H15 1.35 3.29 1.86
H16 -1.90 1.75 0.08
H17 -0.81 0.55 0.88
H18 -0.48 2.68 -1.96
H19 -0.14 -0.57 -2.63
H20 0.30 -3.22 -2.07
H21 0.62 -4.69 0.31
H22 0.23 -2.77 2.29

Forces:
C1 4.00 -0.46 5.56
C2 -1.65 3.32 -2.00
O3 0.63 1.03 -0.84
C4 -1.64 -2.17 -1.54
C5 1.96 -3.97 -0.34
O6 -0.09 0.12 -0.50
C7 -2.16 6.68 8.81
C8 -0.98 -1.94 1.40
C9 -0.42 7.73 -14.17
C10 1.73 -9.45 13.67
C11 0.03 2.39 0.66
O12 0.70 -1.99 1.62
H13 -0.07 0.05 -1.62
H14 -0.17 0.92 0.01
H15 -0.87 -1.34 -0.68
H16 0.15 -0.33 0.27
H17 -0.40 -0.74 -0.07
H18 -0.28 -0.77 0.55
H19 0.56 -1.05 -8.07
H20 0.06 -0.68 0.93
H21 -0.87 2.52 -1.08
H22 -0.21 0.14 -2.56